Acidities (calculated, isolated molecules, 298.15 K, ±2 kJ/mol)

**CC(=O)OCC(=O)C(O)CO**

ion formed: atom | deprotonation enthalpy (kJ/mol)
CC(=O)O[CH-]C(=O)C(O)CO: C | 1461
CC(=O)OCC(=O)C(O)C[O-]: O | 1472
CC(=O)OCC(=O)[C-](O)CO: C | 1476
[CH2-]C(=O)OCC(=O)C(O)CO: C | 1482
CC(=O)OCC(=O)C([O-])CO: O | 1503

**CC(=O)OCC(=O)C(O)O**

CC(=O)O[CH-]C(=O)C(O)O: C | 1436
[CH2-]C(=O)OCC(=O)C(O)O: C | 1468
CC(=O)OCC(=O)C([O-])O: O | 1472
CC(=O)OCC(=O)[C-](O)O: C | 1490

**CC(C)(C)CC(=O)C(O)C=O**

CC(C)(C)CC(=O)[C-](O)C=O: C | 1397
CC(C)(C)[CH-]C(=O)C(O)C=O: C | 1442
CC(C)(C)CC(=O)C([O-])C=O: O | 1498